Effects of one substituent (calculated, isolated molecules, 298.15 K, ±0.6 kcal/mol):

Bond dissociation enthalpy

substituent,molecule,product,bond dissociation enthalpy (kcal/mol)
dimethylamino,C#CNC(=O)NN(C)C,C#CNC(=O)[N]N(C)C + [H],83.1
fluoro,C#CNC(=O)NF,C#CNC(=O)[N]F + [H],91.5
acetoxy,C#CNC(=O)NOC(C)=O,C#CNC(=O)[N]OC(C)=O + [H],93.8
4-methylphenyl,C#CNC(=O)Nc1ccc(C)cc1,C#CNC(=O)[N]c1ccc(C)cc1 + [H],94.3
H,C#CNC(N)=O,C#CNC([NH])=O + [H],112.2
trimethylsilyl,C#CNC(=O)N[Si](C)(C)C,C#CNC(=O)[N][Si](C)(C)C + [H],112.4

Deprotonation enthalpy

substituent,molecule,product,deprotonation enthalpy (kcal/mol)
cyano,C#CCNC(=O)c1cccc(C#N)c1,C#CC[N-]C(=O)c1cccc(C#N)c1,338.3
acetamido,C#CCNC(=O)c1cccc(NC(C)=O)c1,C#CC[N-]C(=O)c1cccc(NC(C)=O)c1,344.1
mercapto,C#CCNC(=O)c1cccc(S)c1,C#CC[N-]C(=O)c1cccc(S)c1,344.4
acetoxy,C#CCNC(=O)c1cccc(OC(C)=O)c1,C#CC[N-]C(=O)c1cccc(OC(C)=O)c1,344.4
aminomethyl,C#CCNC(=O)c1cccc(CN)c1,C#CC[N-]C(=O)c1cccc(CN)c1,346.2
methoxy,C#CCNC(=O)c1cccc(OC)c1,C#CC[N-]C(=O)c1cccc(OC)c1,347.0
H,C#CCNC(=O)c1ccccc1,C#CC[N-]C(=O)c1ccccc1,347.4
methyl,C#CCNC(=O)c1cccc(C)c1,C#CC[N-]C(=O)c1cccc(C)c1,348.1

substituent,molecule,product,deprotonation enthalpy (kcal/mol)
methylthio,COC(CN)CSC,COC(C[NH-])CSC,389.4
isopropenyl,C=C(C)CC(CN)OC,C=C(C)CC(C[NH-])OC,391.4
4-aminophenyl,COC(CN)Cc1ccc(N)cc1,COC(C[NH-])Cc1ccc(N)cc1,391.8
dimethylamino,COC(CN)CN(C)C,COC(C[NH-])CN(C)C,392.0
vinyl,C=CCC(CN)OC,C=CCC(C[NH-])OC,392.4
H,COC(C)CN,COC(C)C[NH-],395.1